## Calculated conformers of CS(=O)(=O)[C@@H]1OC[C@@H](OCS(N)(=O)=O)C[C@H]1OCc1nnsn1 (isolated molecules, atoms numbered as in the SMILES, hydrogens last, from a machine-learned potential, ±0.1 kcal/mol)

conformer  shape                                                                                                                                                                  energy above the lowest (kcal/mol)
1          C1-S2-C5-O6 -44°; C7-C8-O9-C10 -132°; C8-O9-C10-S11 -71°; O9-C10-S11-N12 77°; C10-S11-N12-H33 -115°; S2 on C5 equatorial; O9 on C8 equatorial; O17 on C16 equatorial   0.00
2          C1-S2-C5-O6 -55°; C7-C8-O9-C10 -66°; C8-O9-C10-S11 109°; O9-C10-S11-N12 43°; C10-S11-N12-H33 -84°; S2 on C5 axial; O9 on C8 axial; O17 on C16 axial                    2.00
3          C1-S2-C5-O6 -158°; C7-C8-O9-C10 -114°; C8-O9-C10-S11 -87°; O9-C10-S11-N12 -58°; C10-S11-N12-H33 -71°; S2 on C5 equatorial; O9 on C8 equatorial; O17 on C16 equatorial  2.30
4          C1-S2-C5-O6 -52°; C7-C8-O9-C10 -109°; C8-O9-C10-S11 83°; O9-C10-S11-N12 174°; C10-S11-N12-H33 118°; S2 on C5 axial; O9 on C8 axial; O17 on C16 axial                   3.86
5          C1-S2-C5-O6 -58°; C7-C8-O9-C10 -178°; C8-O9-C10-S11 139°; O9-C10-S11-N12 180°; C10-S11-N12-H33 117°; S2 on C5 axial; O9 on C8 axial; O17 on C16 axial                  4.12